**Reaction energies (computed, gas phase, 298.15 K, machine-learned potential, ±3 kJ/mol)**

| reaction | type | reaction enthalpy (kJ/mol) | Gibbs energy of reaction (kJ/mol) | log10 K |
| --- | --- | --- | --- | --- |
| C#Cc1ccc(C#N)nc1 + ClCl ⇌ C#Cc1cnc(C#N)cc1Cl + Cl | chlorination of the aromatic ring | -114 | -112 | 19.7 |
| C#Cc1ccc(C#N)nc1 + O[N+](=O)[O-] ⇌ C#Cc1cnc(C#N)c([N+](=O)[O-])c1 + O | nitration of the aromatic ring with nitric acid | -86 | -81 | 14.1 |
| C#Cc1ccc(C#N)nc1 + O[N+](=O)[O-] ⇌ C#Cc1cnc(C#N)cc1[N+](=O)[O-] + O | nitration of the aromatic ring with nitric acid | -89 | -84 | 14.7 |
| C#Cc1ccc(C#N)nc1 + C ⇌ C#C + Cc1ccc(C#N)nc1 | exchange of groups with methane | 27 | 24 | -4.2 |
| CCC(O)C(=O)OCC=O ⇌ CCC(=O)C(=O)OCC=O + [H][H] | loss of hydrogen from the alcohol | 91 | 52 | -9.1 |
| CCC(O)C(=O)OCC=O + NO ⇌ CCC(O)C(=O)OCC=NO + O | oxime formation | -54 | -50 | 8.7 |
| CCC(O)C(=O)OCC=O + ClCl ⇌ O=CCOC(=O)C(O)CCCl + Cl | chlorination of a saturated carbon | -118 | -115 | 20.2 |
| CCC(O)C(=O)OCC=O ⇌ CC=CC(=O)OCC=O + O | loss of water | 36 | -13 | 2.3 |
| O=C(Cc1ccccc1)Nc1cccc(O)c1 + C ⇌ CC(=O)Nc1cccc(O)c1 + Cc1ccccc1 | exchange of groups with methane | 16 | -1 | 0.2 |
| O=C(Cc1ccccc1)Nc1cccc(O)c1 + O[N+](=O)[O-] ⇌ O=C(Cc1ccccc1)Nc1cc(O)cc([N+](=O)[O-])c1 + O | nitration of the aromatic ring with nitric acid | -127 | -120 | 20.9 |
| O=C(Cc1ccccc1)Nc1cccc(O)c1 + O ⇌ Nc1cccc(O)c1 + O=C(O)Cc1ccccc1 | hydrolysis of the C(=O)-N bond | 20 | 10 | -1.8 |
| O=C(Cc1ccccc1)Nc1cccc(O)c1 + O[N+](=O)[O-] ⇌ O=C(Cc1ccccc1)Nc1cccc(O)c1[N+](=O)[O-] + O | nitration of the aromatic ring with nitric acid | -128 | -117 | 20.5 |